Calculated conformers (gas phase, atoms numbered as in the SMILES, hydrogens last, from a machine-learned potential, ±0.004 eV)

C=C[C@@H](O)C#CC

conformer  shape                                relative energy (eV)
1          C1-C2-C3-O4 -126°; C2-C3-O4-H12 66°  0.000
2          C1-C2-C3-O4 4°; C2-C3-O4-H12 75°     0.017
3          C1-C2-C3-O4 -2°; C2-C3-O4-H12 166°   0.035
4          C1-C2-C3-O4 121°; C2-C3-O4-H12 159°  0.036
5          C1-C2-C3-O4 116°; C2-C3-O4-H12 -53°  0.054

C=C[C@@H](O)C(C)C

conformer  shape                                                   relative energy (eV)
1          C1-C2-C3-O4 117°; C2-C3-O4-H12 -51°; C2-C3-C5-C6 -177°  0.000
2          C1-C2-C3-O4 123°; C2-C3-O4-H12 -52°; C2-C3-C5-C6 66°    0.019
3          C1-C2-C3-O4 123°; C2-C3-O4-H12 -53°; C2-C3-C5-C6 -63°   0.033
4          C1-C2-C3-O4 6°; C2-C3-O4-H12 57°; C2-C3-C5-C6 -65°      0.036
5          C1-C2-C3-O4 3°; C2-C3-O4-H12 59°; C2-C3-C5-C6 65°       0.063